**Calculated conformers (isolated molecules, atoms numbered as in the SMILES, hydrogens last, from a machine-learned potential, ±0.4 kJ/mol)**

**OC[C@H]1CN1**

| conformer | shape | energy above the lowest (kJ/mol) |
| --- | --- | --- |
| 1 | H6-O1-C2-C3 -42°; O1-C2-C3-C4 -35°; hydrogen bond O1-H···N5 2.16 Å | 0.00 |
| 2 | H6-O1-C2-C3 56°; O1-C2-C3-C4 -139° | 3.30 |
| 3 | H6-O1-C2-C3 -58°; O1-C2-C3-C4 89° | 9.93 |
| 4 | H6-O1-C2-C3 81°; O1-C2-C3-C4 -31° | 11.08 |
| 5 | H6-O1-C2-C3 178°; O1-C2-C3-C4 89° | 12.32 |

**CC(C)OCC(=O)c1nn[nH]n1**

| conformer | shape | energy above the lowest (kJ/mol) |
| --- | --- | --- |
| 1 | C1-C2-O4-C5 -154°; C2-O4-C5-C6 78°; O4-C5-C6-O7 -4°; C5-C6-C8-N9 -1° | 0.00 |
| 2 | C1-C2-O4-C5 -154°; C2-O4-C5-C6 78°; O4-C5-C6-O7 -4°; C5-C6-C8-N9 180° | 3.33 |
| 3 | C1-C2-O4-C5 66°; C2-O4-C5-C6 -99°; O4-C5-C6-O7 1°; C5-C6-C8-N9 0° | 4.10 |
| 4 | C1-C2-O4-C5 -71°; C2-O4-C5-C6 -172°; O4-C5-C6-O7 -1°; C5-C6-C8-N9 -1° | 5.76 |
| 5 | C1-C2-O4-C5 -171°; C2-O4-C5-C6 -99°; O4-C5-C6-O7 1°; C5-C6-C8-N9 -180° | 7.61 |

**C=Cc1ccncc1OC**

| conformer | shape | energy above the lowest (kJ/mol) |
| --- | --- | --- |
| 1 | C1-C2-C3-C4 23°; C7-C8-O9-C10 1° | 0.00 |
| 2 | C1-C2-C3-C4 24°; C7-C8-O9-C10 -98° | 9.22 |
| 3 | C1-C2-C3-C4 -164°; C7-C8-O9-C10 -96° | 11.90 |

**FC(F)[C@H]1CCCNC1**

| conformer | shape | energy above the lowest (kJ/mol) |
| --- | --- | --- |
| 1 | F1-C2-C4-C5 57°; C2 on C4 axial | 0.00 |
| 2 | F1-C2-C4-C5 178°; C2 on C4 equatorial | 0.10 |
| 3 | F1-C2-C4-C5 178°; C2 on C4 equatorial | 3.10 |
| 4 | F1-C2-C4-C5 -51°; C2 on C4 axial | 13.73 |
| 5 | F1-C2-C4-C5 -179° | 25.20 |